## Effects of one substituent (computed, isolated molecules, 298.15 K, from a machine-learned potential, ±2 kJ/mol)

### Bond dissociation enthalpy

substituent: molecule | product | bond dissociation enthalpy (kJ/mol)
benzyl: COC(=O)CC(O)CCc1ccccc1 | COC(=O)CC([O])CCc1ccccc1 + [H] | 450.3
tert-butyl: COC(=O)CC(O)CC(C)(C)C | COC(=O)CC([O])CC(C)(C)C + [H] | 452.7
hydroxymethyl: COC(=O)CC(O)CCO | COC(=O)CC([O])CCO + [H] | 454.2
methoxy: COCC(O)CC(=O)OC | COCC([O])CC(=O)OC + [H] | 457.2
methoxycarbonyl: COC(=O)CC(O)CC(=O)OC | COC(=O)CC([O])CC(=O)OC + [H] | 458.1
nitrosooxy: COC(=O)CC(O)CON=O | COC(=O)CC([O])CON=O + [H] | 460.2
methylsulfonyl: COC(=O)CC(O)CS(C)(=O)=O | COC(=O)CC([O])CS(C)(=O)=O + [H] | 460.4
hydroxy: COC(=O)CC(O)CO | COC(=O)CC([O])CO + [H] | 460.9

### Deprotonation enthalpy

substituent: molecule | product | deprotonation enthalpy (kJ/mol)
4-chlorophenyl: CS(=O)CCCc1ccc(Cl)cc1 | CS(=O)[CH-]CCc1ccc(Cl)cc1 | 1544.9
phenyl: CS(=O)CCCc1ccccc1 | CS(=O)[CH-]CCc1ccccc1 | 1558.6
4-methoxyphenyl: COc1ccc(CCCS(C)=O)cc1 | COc1ccc(CC[CH-]S(C)=O)cc1 | 1559.3
acetyl: CC(=O)CCCS(C)=O | CC(=O)CC[CH-]S(C)=O | 1560.1
4-aminophenyl: CS(=O)CCCc1ccc(N)cc1 | CS(=O)[CH-]CCc1ccc(N)cc1 | 1565.7
cyclopropyl: CS(=O)CCCC1CC1 | CS(=O)[CH-]CCC1CC1 | 1571.4
methyl: CCCCS(C)=O | CCC[CH-]S(C)=O | 1577.8
H: CCCS(C)=O | CC[CH-]S(C)=O | 1582.3

hydroxy: NC(=O)CNS(=O)(=O)CO | NC(=O)[CH-]NS(=O)(=O)CO | 1436.4
formyl: NC(=O)CNS(=O)(=O)CC=O | NC(=O)[CH-]NS(=O)(=O)CC=O | 1457.7
chloro: NC(=O)CNS(=O)(=O)CCl | NC(=O)[CH-]NS(=O)(=O)CCl | 1461.7
amino: NCS(=O)(=O)NCC(N)=O | NCS(=O)(=O)N[CH-]C(N)=O | 1465.0
methoxycarbonyl: COC(=O)CS(=O)(=O)NCC(N)=O | COC(=O)CS(=O)(=O)N[CH-]C(N)=O | 1473.7
vinyl: C=CCS(=O)(=O)NCC(N)=O | C=CCS(=O)(=O)N[CH-]C(N)=O | 1474.3
tert-butyl: CC(C)(C)CS(=O)(=O)NCC(N)=O | CC(C)(C)CS(=O)(=O)N[CH-]C(N)=O | 1476.6
aminomethyl: NCCS(=O)(=O)NCC(N)=O | NCCS(=O)(=O)N[CH-]C(N)=O | 1497.6